Computed electron affinities of radicals (isolated molecules, 298.15 K, from a machine-learned potential, ±2 kJ/mol)

radical: anion; electron affinity (kJ/mol)
[O]C(CCc1ccccc1)C[N+](=O)[O-]: O=[N+]([O-])CC([O-])CCc1ccccc1; 281
[O]C(CF)C[N+](=O)[O-]: O=[N+]([O-])CC([O-])CF; 292
[O]P(=O)(O)OCC(O)C[N+](=O)[O-]: O=[N+]([O-])CC(O)COP(=O)([O-])O; 493